Calculated enthalpies of isomers (isolated molecules, 298.15 K, ±0.016 eV):

C9H15FO4S

isomer	enthalpy above the lowest of these (eV)
CS(=O)(=O)COC(=O)[C@@H]1CCC[C@@H](F)C1	0.000
CS(=O)(=O)COC(=O)[C@@H]1CCC[C@H](F)C1	0.070

C2H4N2O4

isomer	enthalpy above the lowest of these (eV)
NC(=O)N(O)C(=O)O	0.000
O=C(O)NC(=O)NO	0.151
N[C@@H](C(=O)O)[N+](=O)[O-]	2.351
O=C(O)CN[N+](=O)[O-]	2.828
O=C(C[N+](=O)[O-])NO	4.148
O=[N+]([O-])CC[N+](=O)[O-]	5.495

C5H12ClNO2

isomer	enthalpy above the lowest of these (eV)
N[C@@](O)(CCO)CCCl	0.000
NC[C@@H](O)[C@H](O)CCCl	0.128
CO[C@@](O)(Cl)CN(C)C	0.729
CO[C@@](O)(CCl)N(C)C	0.764